**Bonds broken and formed (calculated, isolated molecules, 298.15 K, bond dissociation enthalpies in kcal/mol, ±0.5 kcal/mol)**

Cc1ccc(C#N)cc1 + [H][H] → C#N + Cc1ccccc1: ΔH -0.6 kcal/mol
  broken: C-C in Cc1ccc(C#N)cc1 134.5, H-H in [H][H] 104.1
  formed: C-H in C#N 126.3, C-H in Cc1ccccc1 112.9

Cc1ccc(C(C)(C)C)cc1 + O → CC(C)(C)O + Cc1ccccc1: ΔH 8.0 kcal/mol
  broken: C-C in Cc1ccc(C(C)(C)C)cc1 98.4, O-H in O 118.6
  formed: C-O in CC(C)(C)O 96.1, C-H in Cc1ccccc1 112.9

Cc1ccc(C(F)(F)F)cc1 + OO → Cc1ccc(O)cc1 + OC(F)(F)F: ΔH -64.5 kcal/mol
  broken: C-C in Cc1ccc(C(F)(F)F)cc1 111.2, O-O in OO 50.1
  formed: C-O in Cc1ccc(O)cc1 111.2, C-O in OC(F)(F)F 114.6

Cc1ccc(CO)cc1 + BrBr → OCc1ccc(Br)cc1 + CBr: ΔH -3.1 kcal/mol
  broken: C-C in Cc1ccc(CO)cc1 103.4, Br-Br in BrBr 46.0
  formed: C-Br in OCc1ccc(Br)cc1 82.3, C-Br in CBr 70.2